## Geometry and vibrations, computed (isolated molecules, Å, at the energy minimum)

### N#C[C@H](Cc1ccc([N+](=O)[O-])cc1)c1cccs1, C13H10N2O2S

Harmonic vibrations (cm^-1): 22, 36, 42, 54, 68, 98, 127, 138, 179, 240, 284, 302, 339, 373, 398, 419, 434, 495, 507, 529, 574, 591, 609, 641, 668, 713, 714, 753, 767, 771, 820, 850, 852, 866, 868, 873, 906, 926, 972, 986, 997, 1025, 1036, 1065, 1098, 1122, 1134, 1144, 1201, 1212, 1228, 1244, 1274, 1334, 1345, 1363, 1376, 1387, 1397, 1451, 1482, 1491, 1537, 1582, 1586, 1652, 1656, 2294, 3052, 3061, 3112, 3184, 3193, 3212, 3229, 3236, 3236, 3257
Zero-point energy: 129.1 kcal/mol
Entropy at 298.15 K (vibrations below 60 cm^-1 counted as 60): 532.6 J/(mol K)
Rotational constants (GHz): 0.637, 0.246, 0.208

28
C13H10N2O2S
N -2.2569 -1.6231 2.2641
C -1.3924 -0.8589 2.3366
C -0.3182 0.1376 2.3937
C -0.6950 1.3718 1.5290
C -0.7955 1.0470 0.0661
C 0.3296 1.1449 -0.7550
C 0.2629 0.8044 -2.0979
C -0.9486 0.3620 -2.6055
N -1.0296 -0.0022 -4.0258
O -2.1103 -0.3789 -4.4535
O -0.0099 0.0930 -4.6932
C -2.0854 0.2529 -1.8215
C -1.9990 0.5993 -0.4797
C 0.9857 -0.4795 1.9712
C 1.1919 -1.6032 1.2236
C 2.5665 -1.8172 0.9240
C 3.3719 -0.8492 1.4473
S 2.4692 0.3223 2.3133
H -0.2487 0.4694 3.4319
H -1.6401 1.7719 1.8961
H 0.0750 2.1256 1.6924
H 1.2680 1.4858 -0.3379
H 1.1220 0.8737 -2.7458
H -3.0069 -0.0953 -2.2600
H -2.8749 0.5127 0.1486
H 0.3884 -2.2489 0.9010
H 2.9368 -2.6516 0.3495
H 4.4435 -0.7662 1.3873

### O=C([C@H]1CCNC1)[C@H](CCCn1cnnc1)[C@@H]1CC[C@H](CO)CC1, C18H30N4O2

Harmonic vibrations (cm^-1): 14, 22, 32, 34, 45, 72, 77, 81, 108, 112, 132, 146, 185, 197, 209, 224, 230, 233, 241, 287, 293, 312, 323, 335, 373, 388, 407, 446, 455, 479, 534, 579, 589, 643, 650, 658, 665, 674, 692, 751, 771, 798, 799, 821, 829, 846, 864, 867, 884, 893, 904, 926, 937, 950, 951, 957, 957, 967, 996, 1006, 1013, 1018, 1035, 1045, 1052, 1060, 1084, 1089, 1105, 1107, 1109, 1116, 1129, 1130, 1145, 1153, 1175, 1190, 1202, 1210, 1215, 1220, 1232, 1245, 1246, 1253, 1274, 1280, 1281, 1293, 1296, 1298, 1311, 1320, 1332, 1342, 1343, 1356, 1358, 1361, 1373, 1381, 1384, 1392, 1394, 1397, 1413, 1421, 1426, 1430, 1439, 1450, 1484, 1489, 1497, 1501, 1504, 1507, 1509, 1511, 1512, 1517, 1522, 1540, 1566, 1748, 2964, 2985, 2991, 3004, 3018, 3021, 3031, 3033, 3035, 3036, 3038, 3049, 3056, 3061, 3067, 3068, 3072, 3076, 3079, 3086, 3087, 3094, 3103, 3111, 3133, 3136, 3252, 3263, 3543, 3866
Zero-point energy: 301.0 kcal/mol
Entropy at 298.15 K (vibrations below 60 cm^-1 counted as 60): 669.3 J/(mol K)
Rotational constants (GHz): 0.350, 0.147, 0.129

54
C18H30N4O2
O -2.3810 0.9137 -0.3224
C -1.3785 0.3553 -0.7183
C -1.4049 -0.4791 -1.9961
C -0.5580 -1.7729 -1.9676
C -1.5856 -2.9047 -1.7593
N -2.8142 -2.1885 -1.4072
C -2.8108 -1.0027 -2.2589
C -0.0639 0.5186 0.0343
C -0.0531 -0.4685 1.2189
C -1.1109 -0.1972 2.2816
C -1.1553 -1.2739 3.3557
N -1.4003 -2.6007 2.8047
C -2.2023 -2.9601 1.7645
N -2.1456 -4.2525 1.5590
N -1.2814 -4.7786 2.4994
C -0.8550 -3.7757 3.2203
C 0.1278 1.9872 0.4459
C 0.2095 2.8997 -0.7838
C 1.4855 2.6792 -1.5925
C 2.7364 2.8367 -0.7287
C 3.9985 2.5715 -1.5263
O 3.9765 1.2187 -1.9717
C 2.6632 1.9541 0.5173
C 1.3782 2.2081 1.3004
H -1.0568 0.1968 -2.7835
H -0.0308 -1.9000 -2.9107
H 0.1949 -1.7619 -1.1848
H -1.3117 -3.5974 -0.9660
H -1.6959 -3.4741 -2.6896
H -3.6340 -2.7642 -1.5440
H -3.5789 -0.2963 -1.9580
H -2.9251 -1.2412 -3.3254
H 0.7480 0.2205 -0.6309
H 0.9396 -0.4552 1.6756
H -0.1937 -1.4798 0.8329
H -0.9158 0.7530 2.7817
H -2.0928 -0.0989 1.8190
H -0.2028 -1.3271 3.8838
H -1.9297 -1.0396 4.0861
H -2.7599 -2.2676 1.1559
H -0.1609 -3.8430 4.0402
H -0.7531 2.2786 1.0203
H 0.1834 3.9377 -0.4394
H -0.6707 2.7640 -1.4151
H 1.4902 1.6838 -2.0406
H 1.5237 3.3908 -2.4208
H 2.7890 3.8814 -0.3976
H 4.0431 3.2528 -2.3818
H 4.8768 2.7500 -0.8979
H 4.7664 1.0568 -2.4879
H 3.5315 2.1474 1.1517
H 2.7257 0.9067 0.2152
H 1.3711 3.2476 1.6423
H 1.3544 1.5906 2.2001